**Bond dissociation enthalpy by substituent, computed (isolated molecules, 298.15 K, ±2 kJ/mol)**

substituent	molecule	product	bond dissociation enthalpy (kJ/mol)
dimethylamino	COC(=O)CC#CCN(C)C	[CH2]C(=O)OC + [C]#CCN(C)C	491.8
amino	COC(=O)CC#CCN	[CH2]C(=O)OC + [C]#CCN	494.6
methyl	CCC#CCC(=O)OC	[C]#CCC + [CH2]C(=O)OC	494.7
H	CC#CCC(=O)OC	[C]#CC + [CH2]C(=O)OC	494.8
phenyl	COC(=O)CC#CCc1ccccc1	[CH2]C(=O)OC + [C]#CCc1ccccc1	494.9
ethyl	CCCC#CCC(=O)OC	[C]#CCCC + [CH2]C(=O)OC	496.8
isopropyl	COC(=O)CC#CCC(C)C	[CH2]C(=O)OC + [C]#CCC(C)C	497.1
methoxy	COCC#CCC(=O)OC	[C]#CCOC + [CH2]C(=O)OC	497.4
mercapto	COC(=O)CC#CCS	[CH2]C(=O)OC + [C]#CCS	497.8
hydroxy	COC(=O)CC#CCO	[CH2]C(=O)OC + [C]#CCO	497.9
cyclopropyl	COC(=O)CC#CCC1CC1	[CH2]C(=O)OC + [C]#CCC1CC1	497.9
ethynyl	C#CCC#CCC(=O)OC	[C]#CCC#C + [CH2]C(=O)OC	497.9
tert-butyl	COC(=O)CC#CCC(C)(C)C	[CH2]C(=O)OC + [C]#CCC(C)(C)C	498.0
acetoxy	COC(=O)CC#CCOC(C)=O	[CH2]C(=O)OC + [C]#CCOC(C)=O	498.9
methoxycarbonyl	COC(=O)CC#CCC(=O)OC	[CH2]C(=O)OC + [C]#CCC(=O)OC	499.2
aminomethyl	COC(=O)CC#CCCN	[CH2]C(=O)OC + [C]#CCCN	499.3
vinyl	C=CCC#CCC(=O)OC	[C]#CCC=C + [CH2]C(=O)OC	499.4
formyl	COC(=O)CC#CCC=O	[CH2]C(=O)OC + [C]#CCC=O	499.4
fluoro	COC(=O)CC#CCF	[CH2]C(=O)OC + [C]#CCF	499.8
chloro	COC(=O)CC#CCCl	[CH2]C(=O)OC + [C]#CCCl	500.2
methylthio	COC(=O)CC#CCSC	[CH2]C(=O)OC + [C]#CCSC	500.3
bromo	COC(=O)CC#CCBr	[CH2]C(=O)OC + [C]#CCBr	500.5
benzyl	COC(=O)CC#CCCc1ccccc1	[CH2]C(=O)OC + [C]#CCCc1ccccc1	500.9
trifluoromethyl	COC(=O)CC#CCC(F)(F)F	[CH2]C(=O)OC + [C]#CCC(F)(F)F	501.1
acetamido	COC(=O)CC#CCNC(C)=O	[CH2]C(=O)OC + [C]#CCNC(C)=O	502.0
cyano	COC(=O)CC#CCC#N	[CH2]C(=O)OC + [C]#CCC#N	502.4
acetyl	COC(=O)CC#CCC(C)=O	[CH2]C(=O)OC + [C]#CCC(C)=O	503.0
hydroxymethyl	COC(=O)CC#CCCO	[CH2]C(=O)OC + [C]#CCCO	503.4
carboxy	COC(=O)CC#CCC(=O)O	[CH2]C(=O)OC + [C]#CCC(=O)O	506.5
nitro	COC(=O)CC#CC[N+](=O)[O-]	[CH2]C(=O)OC + [C]#CC[N+](=O)[O-]	506.5
methylsulfonyl	COC(=O)CC#CCS(C)(=O)=O	[CH2]C(=O)OC + [C]#CCS(C)(=O)=O	510.1
carbamoyl	COC(=O)CC#CCC(N)=O	[CH2]C(=O)OC + [C]#CCC(N)=O	511.4

substituent	molecule	product	bond dissociation enthalpy (kJ/mol)
chloromethyl	ClCCCCc1ccc(Cl)cc1	ClCCC[CH]c1ccc(Cl)cc1 + [H]	364.0
4-chlorophenyl	Clc1ccc(CCCc2ccc(Cl)cc2)cc1	Clc1ccc([CH]CCc2ccc(Cl)cc2)cc1 + [H]	364.6
cyclopropyl	Clc1ccc(CCCC2CC2)cc1	Clc1ccc([CH]CCC2CC2)cc1 + [H]	365.3
H	CCCc1ccc(Cl)cc1	CC[CH]c1ccc(Cl)cc1 + [H]	367.1
2-thienyl	Clc1ccc(CCCc2cccs2)cc1	Clc1ccc([CH]CCc2cccs2)cc1 + [H]	368.2
methylsulfinyl	CS(=O)CCCc1ccc(Cl)cc1	CS(=O)CC[CH]c1ccc(Cl)cc1 + [H]	369.8
chloro	ClCCCc1ccc(Cl)cc1	ClCC[CH]c1ccc(Cl)cc1 + [H]	371.4
bromo	Clc1ccc(CCCBr)cc1	Clc1ccc([CH]CCBr)cc1 + [H]	371.4